## Calculated conformers of O=C(c1nc2ncncc2[nH]1)c1ccc(/N=C/[C@H]2CO2)o1 (isolated molecules, atoms numbered as in the SMILES, hydrogens last, ±0.4 kJ/mol)

{"conformer": "1", "shape": "O1-C2-C3-N4 -180°; O1-C2-C12-C13 -179°; C14-C15-N16-C17 -177°; N16-C17-C18-C19 147°", "energy_above_the_lowest_kj_per_mol": 0.0}
{"conformer": "2", "shape": "O1-C2-C3-N4 -179°; O1-C2-C12-C13 180°; C14-C15-N16-C17 -27°; N16-C17-C18-C19 148°", "energy_above_the_lowest_kj_per_mol": 10.7}
{"conformer": "3", "shape": "O1-C2-C3-N4 -180°; O1-C2-C12-C13 -180°; C14-C15-N16-C17 179°; N16-C17-C18-C19 -38°", "energy_above_the_lowest_kj_per_mol": 10.8}